Bonds broken and formed (computed, gas phase, 298.15 K, bond dissociation enthalpies in kJ/mol, machine-learned potential, ±3 kJ/mol)

CCN1CCC(Cc2ccccc2)CC1=O + chlorine (ClCl) -> CCN1CCC(Cc2ccccc2)C(Cl)C1=O + hydrogen chloride (Cl): ΔH -115.8 kJ/mol
  broken: C-H in CCN1CCC(Cc2ccccc2)CC1=O 394.7, Cl-Cl in chlorine (ClCl) 242.0
  formed: C-Cl in CCN1CCC(Cc2ccccc2)C(Cl)C1=O 321.4, H-Cl in hydrogen chloride (Cl) 431.1

CSc1nc(OC(C)=O)co1 + hydrogen ([H][H]) -> acetic acid (CC(=O)O) + CSc1ncco1: ΔH -75.2 kJ/mol
  broken: O-C in CSc1nc(OC(C)=O)co1 444.5, H-H in hydrogen ([H][H]) 435.4
  formed: O-H in acetic acid (CC(=O)O) 457.3, C-H in CSc1ncco1 497.8

CS(=O)(=O)CNS(=O)(=O)c1cccc(F)c1 + methane (C) -> fluoromethane (CF) + CS(=O)(=O)CNS(=O)(=O)c1ccccc1: ΔH 29.2 kJ/mol
  broken: F-C in CS(=O)(=O)CNS(=O)(=O)c1cccc(F)c1 527.1, C-H in methane (C) 438.0
  formed: F-C in fluoromethane (CF) 461.5, C-H in CS(=O)(=O)CNS(=O)(=O)c1ccccc1 474.4